**Tautomeric equilibria (computed, isolated molecules, 298.15 K, ±1.9 kJ/mol)**

tautomer A: tautomer B; ΔH (A to B) (kJ/mol); ΔG (A to B) (kJ/mol)
OC(=CC1CCC1)CC(O)C(F)(F)F: O=C(CC1CCC1)CC(O)C(F)(F)F; -42.8; -40.7
OC(=CC(O)C(F)(F)F)CC1CCC1: O=C(CC1CCC1)CC(O)C(F)(F)F; -40.4; -39.4
CC(=O)Cc1ccc(N)cc1: C=C(O)Cc1ccc(N)cc1; 47.8; 50.3
CC(O)=Cc1ccc(N)cc1: C=C(O)Cc1ccc(N)cc1; 17.4; 16.9
CC(O)=CC(O)C(F)(F)F: CC(=O)CC(O)C(F)(F)F; -41.7; -44.7
C=C(O)CC(O)C(F)(F)F: CC(=O)CC(O)C(F)(F)F; -52.0; -55.4
NC(F)=C(O)OCCl: NC(F)C(=O)OCCl; -110.2; -110.7
N=C(F)C(O)OCCl: NC(F)C(=O)OCCl; -65.2; -65.3
C=Cc1cccc(OC(=C)O)c1OC(C)=O: C=Cc1cccc(OC(C)=O)c1OC(C)=O; -88.4; -93.2
C=Cc1cccc(OC(=C)O)c1OC(=C)O: C=Cc1cccc(OC(C)=O)c1OC(C)=O; -203.1; -209.9
C=Cc1cccc(OC(C)=O)c1OC(=C)O: C=Cc1cccc(OC(C)=O)c1OC(C)=O; -94.1; -99.8
N#Cc1cccc(CCC(=N)O)c1: N#Cc1cccc(CCC(N)=O)c1; -51.8; -54.0
N#Cc1cccc(CC=C(N)O)c1: N#Cc1cccc(CCC(N)=O)c1; -100.5; -101.7
CC(O)=Nc1ccc(Br)s1: CC(=O)Nc1ccc(Br)s1; -42.3; -43.6
C=C(O)N=C1CC=C(Br)S1: CC(=O)Nc1ccc(Br)s1; -127.2; -130.0
C=C(O)Nc1ccc(Br)s1: CC(=O)Nc1ccc(Br)s1; -103.8; -104.8
CC(=O)N=C1CC=C(Br)S1: CC(=O)Nc1ccc(Br)s1; -50.0; -52.4
O=C1C=CN=C([N+](=O)[O-])C1: O=[N+]([O-])c1cc(O)ccn1; -85.8; -82.1
O=c1cc[nH]c([N+](=O)[O-])c1: O=[N+]([O-])c1cc(O)ccn1; -17.2; -17.0